**Enthalpies of isomers, calculated (isolated molecules, 298.15 K)**

C15H13N5O2 (±4 kJ/mol)

| isomer | enthalpy above the lowest of these (kJ/mol) |
| --- | --- |
| CNCc1cc(OC(=O)c2ccncn2)c2cncnc2c1 | 0.0 |
| O=C(O)c1c(CNc2ccc3[nH]nnc3n2)ccc2c1CC2 | 61.0 |

C10H13NO2S (±1 kJ/mol)

| isomer | enthalpy above the lowest of these (kJ/mol) |
| --- | --- |
| C[S@@](=O)CO/C=C/c1ccc(N)cc1 | 3.9 |
| C[S@@](=O)CO/C=C\c1ccc(N)cc1 | 0.0 |

C10H15NO2 (±2 kJ/mol)

| isomer | enthalpy above the lowest of these (kJ/mol) |
| --- | --- |
| C=C[C@@H](CC(C)=O)N/C=C\C(C)=O | 115.9 |
| CCOCOCc1ccc(N)cc1 | 91.2 |
| COC(Cc1ccc(N)cc1)OC | 96.4 |
| CC(C)[C@@H]1C(=O)NC(=O)[C@H]1C1CC1 | 0.0 |